Bonds broken and formed, computed (isolated molecules, 298.15 K, bond dissociation enthalpies in kcal/mol, from a machine-learned potential, ±0.5 kcal/mol)

NC(=O)CNC(=O)NCC=O + O -> NC(=O)CNO + O=CCNC=O: ΔH 56.6 kcal/mol
  broken: N-C in NC(=O)CNC(=O)NCC=O 94.6, O-H in O 118.6
  formed: N-O in NC(=O)CNO 61.6, C-H in O=CCNC=O 95.0

CC(=O)C=C(C)O + F -> CC(O)=CF + CC=O: ΔH 32.5 kcal/mol
  broken: C-C in CC(=O)C=C(C)O 109.4, F-H in F 136.3
  formed: C-F in CC(O)=CF 124.1, C-H in CC=O 89.1